Proton affinities (calculated, gas phase, 298.15 K, machine-learned potential, ±0.4 kcal/mol):

NNc1cncs1:

ion formed      atom  proton affinity (kcal/mol)
NNc1c[nH+]cs1   N     225.8
[NH3+]Nc1cncs1  N     203.2
N[NH2+]c1cncs1  N     201.8

NNc1cnncn1:

ion formed       atom  proton affinity (kcal/mol)
NNc1cn[nH+]cn1   N     227.7
NNc1c[nH+]ncn1   N     219.7
NNc1cnnc[nH+]1   N     213.9
[NH3+]Nc1cnncn1  N     199.9
N[NH2+]c1cnncn1  N     189.1

NNc1cnns1:

ion formed      atom  proton affinity (kcal/mol)
NNc1c[nH+]ns1   N     219.9
NNc1cn[nH+]s1   N     219.6
[NH3+]Nc1cnns1  N     193.0
N[NH2+]c1cnns1  N     190.4